Reaction enthalpies from bond strengths, computed (isolated molecules, 298.15 K, bond dissociation enthalpies in kcal/mol, machine-learned potential, ±0.6 kcal/mol)

COC(=O)c1cccc(OCBr)c1 + methane, C → dimethyl ether, COC + O=Cc1cccc(OCBr)c1: ΔH 30.7 kcal/mol
  broken: O-C in COC(=O)c1cccc(OCBr)c1 100.8, C-H in methane, C 104.7
  formed: O-C in dimethyl ether, COC 83.5, C-H in O=Cc1cccc(OCBr)c1 91.3